Bonds broken and formed (computed, gas phase, 298.15 K, bond dissociation enthalpies in kcal/mol, from a machine-learned potential, ±0.5 kcal/mol)

N#CCc1cc(=O)c2ccccc2o1 + C (methane) -> CCc1cc(=O)c2ccccc2o1 + C#N (hydrogen cyanide)
Broken: C-C in N#CCc1cc(=O)c2ccccc2o1 105.5, C-H in C (methane) 104.7
Formed: C-C in CCc1cc(=O)c2ccccc2o1 78.5, C-H in C#N (hydrogen cyanide) 126.3
ΔH = 210.2 - 204.8 = 5.4 kcal/mol

O=[N+]([O-])CC#CCF + [H][H] (hydrogen) -> CF (fluoromethane) + C#CC[N+](=O)[O-]
Broken: C-C in O=[N+]([O-])CC#CCF 124.2, H-H in [H][H] (hydrogen) 104.1
Formed: C-H in CF (fluoromethane) 101.0, C-H in C#CC[N+](=O)[O-] 134.4
ΔH = 228.3 - 235.4 = -7.1 kcal/mol